**Proton affinities (calculated, gas phase, 298.15 K, ±1.9 kJ/mol)**

O=CCCC(F)(F)F

ion formed: atom; proton affinity (kJ/mol)
- [OH+]=CCCC(F)(F)F: O; 757.6

O=CCCCCl

- [OH+]=CCCCCl: O; 804.9

C#CCC(C)CC=O

- C#CCC(C)CC=[OH+]: O; 820.0

C=C(C)C(C)CC=O

- C=C(C)C(C)CC=[OH+]: O; 826.3

C=CC(C)CC=O

- C=CC(C)CC=[OH+]: O; 814.5

CC(=O)C(C)CC=O

- CC(=[OH+])C(C)CC=O: O; 871.8

CC(=O)CC(N)CC=O

- CC(=O)CC([NH3+])CC=O: N; 961.5

CC(=O)NC(C)CC=O

- CC(=[OH+])NC(C)CC=O: O; 914.0

CC(=O)NCCCC=O

- CC(=[OH+])NCCCC=O: O; 937.1

CC(=O)OC(C)CC=O

- CC(=[OH+])OC(C)CC=O: O; 875.4

CC(Br)CC=O

- CC(Br)CC=[OH+]: O; 797.5

CC(C)C(C)CC=O

- CC(C)C(C)CC=[OH+]: O; 803.8